Computed tautomeric equilibria (gas phase, 298.15 K, machine-learned potential, ±1.5 kJ/mol)

tautomer A: tautomer B, ΔH (A to B) (kJ/mol), ΔG (A to B) (kJ/mol), B at equilibrium (%)
CCC(=O)NCCO: CCC(O)=NCCO, 57, 57, <1
CCC(=O)NCCO: CC=C(O)NCCO, 107, 108, <1
CCC(=O)NCN(C)C: CCC(O)=NCN(C)C, 41, 44, <1
CCC(=O)NCN(C)C: CC=C(O)NCN(C)C, 96, 98, <1
CCC(=O)NCO: CC=C(O)NCO, 109, 109, <1
CCC(=O)NCO: CCC(O)=NCO, 59, 60, <1
CCC(=O)NCSC: CCC(O)=NCSC, 53, 55, <1
CCC(=O)NCSC: CC=C(O)NCSC, 106, 107, <1
CCCC(=O)NC: CCCC(O)=NC, 57, 60, <1
CCCC(=O)NC: CCC=C(O)NC, 105, 108, <1
CCCC(=O)NCC: CCC=C(O)NCC, 106, 106, <1
CCCC(=O)NCC: CCCC(O)=NCC, 62, 63, <1